Bond strengths of O=C1OCC1OC(F)(F)F (computed, gas phase, 298.15 K, from a machine-learned potential, ±0.02 eV)

bond: radicals formed | bond dissociation enthalpy (eV)
C-O: O=C1[CH]CO1 + [O]C(F)(F)F | 4.025
C-O: [O]C1COC1=O + F[C](F)F | 4.328
C-F: O=C1OCC1O[C](F)F + fluorine atom, [F] | 5.548
C-H: O=C1O[CH]C1OC(F)(F)F + hydrogen atom, [H] | 4.434
C-H: O=C1OC[C]1OC(F)(F)F + hydrogen atom, [H] | 4.207